# Bond lengths and angles (calculated, isolated molecules, atoms numbered as in the SMILES, hydrogens last)

## O=C[C@H]1CCC[C@](O)(/N=C/c2cncc3nccnc23)C1

| bond | length (Å) |
| --- | --- |
| O1=C2 | 1.210 |
| C2-C3 | 1.505 |
| C3-C4 | 1.536 |
| C4-C5 | 1.525 |
| C5-C6 | 1.523 |
| C6-C7 | 1.528 |
| C7-O8 | 1.412 |
| C7-N9 | 1.457 |
| N9=C10 | 1.272 |
| C10-C11 | 1.473 |
| C11:C12 | 1.379 |
| C12:N13 | 1.356 |
| N13:C14 | 1.314 |
| C14:C15 | 1.414 |
| C15:N16 | 1.362 |
| N16:C17 | 1.309 |
| C17:C18 | 1.421 |
| C18:N19 | 1.309 |
| N19:C20 | 1.365 |
| C7-C21 | 1.531 |
| C21-C3 | 1.526 |
| C20:C11 | 1.419 |
| C20:C15 | 1.409 |
| C2-H22 | 1.105 |
| C3-H23 | 1.098 |
| C4-H24 | 1.092 |
| C4-H25 | 1.092 |
| C5-H26 | 1.092 |
| C5-H27 | 1.090 |
| C6-H28 | 1.090 |
| C6-H29 | 1.092 |
| O8-H30 | 0.965 |
| C10-H31 | 1.086 |
| C12-H32 | 1.081 |
| C14-H33 | 1.083 |
| C17-H34 | 1.083 |
| C18-H35 | 1.083 |
| C21-H36 | 1.092 |
| C21-H37 | 1.090 |

| angle | value (degrees) |
| --- | --- |
| O1-C2-C3 | 125.8 |
| C2-C3-C4 | 110.5 |
| C2-C3-C21 | 114.4 |
| C4-C3-C21 | 112.2 |
| C3-C4-C5 | 111.5 |
| C4-C5-C6 | 110.7 |
| C5-C6-C7 | 111.0 |
| C6-C7-O8 | 107.2 |
| C6-C7-N9 | 107.3 |
| C6-C7-C21 | 110.8 |
| O8-C7-N9 | 113.4 |
| O8-C7-C21 | 111.8 |
| N9-C7-C21 | 106.3 |
| C7-N9-C10 | 118.3 |

## O=C[C@H]1CCC[C@@](O)(/N=C/c2cncc3nccnc23)C1

| bond | length (Å) |
| --- | --- |
| O1=C2 | 1.207 |
| C2-C3 | 1.504 |
| C3-C4 | 1.520 |
| C4-C5 | 1.524 |
| C5-C6 | 1.524 |
| C6-C7 | 1.528 |
| C7-O8 | 1.418 |
| C7-N9 | 1.454 |
| N9=C10 | 1.272 |
| C10-C11 | 1.472 |
| C11:C12 | 1.379 |
| C12:N13 | 1.356 |
| N13:C14 | 1.314 |
| C14:C15 | 1.415 |
| C15:N16 | 1.362 |
| N16:C17 | 1.309 |
| C17:C18 | 1.421 |
| C18:N19 | 1.309 |
| N19:C20 | 1.365 |
| C7-C21 | 1.526 |
| C21-C3 | 1.531 |
| C20:C11 | 1.419 |
| C20:C15 | 1.409 |
| C2-H22 | 1.107 |
| C3-H23 | 1.096 |
| C4-H24 | 1.089 |
| C4-H25 | 1.093 |
| C5-H26 | 1.090 |
| C5-H27 | 1.092 |
| C6-H28 | 1.094 |
| C6-H29 | 1.091 |
| O8-H30 | 0.961 |
| C10-H31 | 1.087 |
| C12-H32 | 1.081 |
| C14-H33 | 1.083 |
| C17-H34 | 1.082 |
| C18-H35 | 1.083 |
| C21-H36 | 1.091 |
| C21-H37 | 1.092 |

| angle | value (degrees) |
| --- | --- |
| O1-C2-C3 | 124.8 |
| C2-C3-C4 | 112.9 |
| C2-C3-C21 | 109.0 |
| C4-C3-C21 | 111.3 |
| C3-C4-C5 | 110.5 |
| C4-C5-C6 | 111.0 |
| C5-C6-C7 | 112.1 |
| C6-C7-O8 | 110.7 |
| C6-C7-N9 | 107.5 |
| C6-C7-C21 | 110.9 |
| O8-C7-N9 | 114.6 |
| O8-C7-C21 | 105.8 |
| N9-C7-C21 | 107.3 |
| C7-N9-C10 | 118.8 |

## O=C[C@H]1CCC[C@@](O)(/N=C\c2cncc3nccnc23)C1

| bond | length (Å) |
| --- | --- |
| O1=C2 | 1.207 |
| C2-C3 | 1.515 |
| C3-C4 | 1.525 |
| C4-C5 | 1.525 |
| C5-C6 | 1.524 |
| C6-C7 | 1.524 |
| C7-O8 | 1.413 |
| C7-N9 | 1.459 |
| N9=C10 | 1.269 |
| C10-C11 | 1.495 |
| C11:C12 | 1.374 |
| C12:N13 | 1.361 |
| N13:C14 | 1.309 |
| C14:C15 | 1.418 |
| C15:N16 | 1.360 |
| N16:C17 | 1.310 |
| C17:C18 | 1.419 |
| C18:N19 | 1.311 |
| N19:C20 | 1.363 |
| C7-C21 | 1.528 |
| C21-C3 | 1.529 |
| C20:C11 | 1.417 |
| C20:C15 | 1.407 |
| C2-H22 | 1.105 |
| C3-H23 | 1.097 |
| C4-H24 | 1.093 |
| C4-H25 | 1.089 |
| C5-H26 | 1.090 |
| C5-H27 | 1.090 |
| C6-H28 | 1.092 |
| C6-H29 | 1.091 |
| O8-H30 | 0.964 |
| C10-H31 | 1.090 |
| C12-H32 | 1.083 |
| C14-H33 | 1.083 |
| C17-H34 | 1.082 |
| C18-H35 | 1.083 |
| C21-H36 | 1.091 |
| C21-H37 | 1.094 |

| angle | value (degrees) |
| --- | --- |
| O1-C2-C3 | 124.3 |
| C2-C3-C4 | 112.4 |
| C2-C3-C21 | 112.0 |
| C4-C3-C21 | 111.7 |
| C3-C4-C5 | 111.4 |
| C4-C5-C6 | 111.1 |
| C5-C6-C7 | 112.0 |
| C6-C7-O8 | 106.8 |
| C6-C7-N9 | 109.2 |
| C6-C7-C21 | 110.6 |
| O8-C7-N9 | 114.4 |
| O8-C7-C21 | 110.1 |
| N9-C7-C21 | 105.8 |
| C7-N9-C10 | 123.2 |

## O=C[C@H]1CCC[C@H](O)[C@H]1/C=N/O

| bond | length (Å) |
| --- | --- |
| O1=C2 | 1.207 |
| C2-C3 | 1.514 |
| C3-C4 | 1.524 |
| C4-C5 | 1.526 |
| C5-C6 | 1.523 |
| C6-C7 | 1.517 |
| C7-O8 | 1.414 |
| C7-C9 | 1.530 |
| C9-C10 | 1.498 |
| C10=N11 | 1.273 |
| N11-O12 | 1.400 |
| C9-C3 | 1.545 |
| C2-H13 | 1.105 |
| C3-H14 | 1.098 |
| C4-H15 | 1.093 |
| C4-H16 | 1.089 |
| C5-H17 | 1.091 |
| C5-H18 | 1.090 |
| C6-H19 | 1.094 |
| C6-H20 | 1.090 |
| C7-H21 | 1.099 |
| O8-H22 | 0.963 |
| C9-H23 | 1.096 |
| C10-H24 | 1.090 |
| O12-H25 | 0.960 |

| angle | value (degrees) |
| --- | --- |
| O1-C2-C3 | 124.3 |
| C2-C3-C4 | 112.3 |
| C2-C3-C9 | 111.6 |
| C4-C3-C9 | 111.2 |
| C3-C4-C5 | 111.3 |
| C4-C5-C6 | 111.3 |
| C5-C6-C7 | 111.9 |
| C6-C7-O8 | 107.2 |
| C6-C7-C9 | 110.1 |
| O8-C7-C9 | 111.8 |
| C7-C9-C10 | 114.3 |
| C7-C9-C3 | 110.7 |
| C10-C9-C3 | 110.7 |
| C9-C10-N11 | 121.4 |

## O=C[C@H]1CCC[C@H](S[C@H](C(=O)Nc2cnccn2)n2ccnc2)S1

| bond | length (Å) |
| --- | --- |
| O1=C2 | 1.205 |
| C2-C3 | 1.510 |
| C3-C4 | 1.528 |
| C4-C5 | 1.525 |
| C5-C6 | 1.525 |
| C6-C7 | 1.526 |
| C7-S8 | 1.831 |
| S8-C9 | 1.809 |
| C9-C10 | 1.539 |
| C10=O11 | 1.209 |
| C10-N12 | 1.365 |
| N12-C13 | 1.401 |
| C13:C14 | 1.400 |
| C14:N15 | 1.330 |
| N15:C16 | 1.335 |
| C16:C17 | 1.387 |
| C17:N18 | 1.332 |
| C9-N19 | 1.444 |
| N19:C20 | 1.381 |
| C20:C21 | 1.364 |
| C21:N22 | 1.376 |
| N22:C23 | 1.309 |
| C7-S24 | 1.812 |
| S24-C3 | 1.818 |
| N18:C13 | 1.328 |
| C23:N19 | 1.369 |
| C2-H25 | 1.105 |
| C3-H26 | 1.091 |
| C4-H27 | 1.093 |
| C4-H28 | 1.092 |
| C5-H29 | 1.094 |
| C5-H30 | 1.090 |
| C6-H31 | 1.091 |
| C6-H32 | 1.092 |
| C7-H33 | 1.091 |
| C9-H34 | 1.094 |
| N12-H35 | 1.010 |
| C14-H36 | 1.078 |
| C16-H37 | 1.081 |
| C17-H38 | 1.081 |
| C20-H39 | 1.073 |
| C21-H40 | 1.075 |
| C23-H41 | 1.075 |

| angle | value (degrees) |
| --- | --- |
| O1-C2-C3 | 124.0 |
| C2-C3-C4 | 110.1 |
| C2-C3-S24 | 105.5 |
| C4-C3-S24 | 112.1 |
| C3-C4-C5 | 113.0 |
| C4-C5-C6 | 113.0 |
| C5-C6-C7 | 112.8 |
| C6-C7-S8 | 108.1 |
| C6-C7-S24 | 111.6 |
| S8-C7-S24 | 114.5 |
| C7-S8-C9 | 101.2 |
| S8-C9-C10 | 109.8 |
| S8-C9-N19 | 113.5 |
| C10-C9-N19 | 111.3 |

## O=C[C@H]1CCC[C@@H](S[C@@H](C(=O)Nc2cnccn2)n2ccnc2)S1

| bond | length (Å) |
| --- | --- |
| O1=C2 | 1.204 |
| C2-C3 | 1.511 |
| C3-C4 | 1.526 |
| C4-C5 | 1.523 |
| C5-C6 | 1.524 |
| C6-C7 | 1.522 |
| C7-S8 | 1.814 |
| S8-C9 | 1.826 |
| C9-C10 | 1.539 |
| C10=O11 | 1.209 |
| C10-N12 | 1.363 |
| N12-C13 | 1.398 |
| C13:C14 | 1.402 |
| C14:N15 | 1.330 |
| N15:C16 | 1.334 |
| C16:C17 | 1.387 |
| C17:N18 | 1.332 |
| C9-N19 | 1.430 |
| N19:C20 | 1.376 |
| C20:C21 | 1.365 |
| C21:N22 | 1.380 |
| N22:C23 | 1.308 |
| C7-S24 | 1.815 |
| S24-C3 | 1.822 |
| N18:C13 | 1.329 |
| C23:N19 | 1.366 |
| C2-H25 | 1.105 |
| C3-H26 | 1.090 |
| C4-H27 | 1.092 |
| C4-H28 | 1.093 |
| C5-H29 | 1.090 |
| C5-H30 | 1.094 |
| C6-H31 | 1.091 |
| C6-H32 | 1.089 |
| C7-H33 | 1.093 |
| C9-H34 | 1.091 |
| N12-H35 | 1.010 |
| C14-H36 | 1.077 |
| C16-H37 | 1.081 |
| C17-H38 | 1.081 |
| C20-H39 | 1.074 |
| C21-H40 | 1.075 |
| C23-H41 | 1.077 |

| angle | value (degrees) |
| --- | --- |
| O1-C2-C3 | 123.7 |
| C2-C3-C4 | 109.5 |
| C2-C3-S24 | 105.7 |
| C4-C3-S24 | 112.6 |
| C3-C4-C5 | 112.6 |
| C4-C5-C6 | 112.3 |
| C5-C6-C7 | 111.7 |
| C6-C7-S8 | 114.6 |
| C6-C7-S24 | 114.3 |
| S8-C7-S24 | 108.4 |
| C7-S8-C9 | 103.2 |
| S8-C9-C10 | 106.9 |
| S8-C9-N19 | 114.6 |
| C10-C9-N19 | 111.6 |